Bond strengths, computed (isolated molecules, 298.15 K, some bonds left out, ±0.02 eV)

C#Cc1ccc(O)nn1

| bond | radicals formed | bond dissociation enthalpy (eV) |
| --- | --- | --- |
| C-C | [C]#C + Oc1cc[c]nn1 | 5.851 |
| C-H | [C]#Cc1ccc(O)nn1 + [H] | 5.754 |
| C-O | C#Cc1cc[c]nn1 + [OH] | 5.043 |
| C-H | C#Cc1c[c]c(O)nn1 + [H] | 4.907 |
| C-H | C#Cc1[c]cc(O)nn1 + [H] | 4.889 |
| O-H | C#Cc1ccc([O])nn1 + [H] | 4.240 |

COOCCCCS

| bond | radicals formed | bond dissociation enthalpy (eV) |
| --- | --- | --- |
| C-H | COOC[CH]CCS + [H] | 4.275 |
| C-H | COOCC[CH]CS + [H] | 4.230 |
| C-H | COOCCC[CH]S + [H] | 4.069 |
| C-C | [CH2]COOC + [CH2]CS | 3.889 |
| S-H | COOCCCC[S] + [H] | 3.760 |
| C-C | [CH2]CCOOC + [CH2]S | 3.608 |
| C-S | [CH2]CCCOOC + [SH] | 3.250 |
| C-O | CO[O] + [CH2]CCCS | 2.999 |
| C-O | [CH3] + [O]OCCCCS | 2.887 |
| O-O | C[O] + [O]CCCCS | 1.662 |

CSc1ccc(SC)s1

| bond | radicals formed | bond dissociation enthalpy (eV) |
| --- | --- | --- |
| C-H | CSc1[c]cc(SC)s1 + [H] | 5.020 |
| C-H | [CH2]Sc1ccc(SC)s1 + [H] | 4.095 |
| C-S | C[S] + CSc1cc[c]s1 | 3.897 |
| C-S | [CH3] + CSc1ccc([S])s1 | 2.575 |